## Calculated conformers (gas phase, atoms numbered as in the SMILES, hydrogens last, ±0.4 kJ/mol)

### Cc1cccc(NC(=O)CC(F)(F)F)c1

conformer,shape,ΔE (kJ/mol)
1,C5-C6-N7-C8 -179°; C6-N7-C8-O9 -1°; N7-C8-C10-C11 -55°; C8-C10-C11-F12 -52°,0.00
2,C5-C6-N7-C8 -179°; C6-N7-C8-O9 2°; N7-C8-C10-C11 56°; C8-C10-C11-F12 -69°,0.04
3,C5-C6-N7-C8 179°; C6-N7-C8-O9 0°; N7-C8-C10-C11 -180°; C8-C10-C11-F12 180°,8.73
4,C5-C6-N7-C8 0°; C6-N7-C8-O9 0°; N7-C8-C10-C11 180°; C8-C10-C11-F12 -61°,9.35
5,C5-C6-N7-C8 123°; C6-N7-C8-O9 -178°; N7-C8-C10-C11 115°; C8-C10-C11-F12 -55°,13.69

### Cc1cccc(NC(=O)CC(N)=O)c1

conformer,shape,ΔE (kJ/mol)
1,C5-C6-N7-C8 177°; C6-N7-C8-O9 2°; N7-C8-C10-C11 39°; C8-C10-C11-N12 127°; C10-C11-N12-H24 -4°; hydrogen bond N7-H···O13 1.94 Å,0.00
2,C5-C6-N7-C8 -172°; C6-N7-C8-O9 -2°; N7-C8-C10-C11 -37°; C8-C10-C11-N12 -129°; C10-C11-N12-H24 -180°; hydrogen bond N7-H···O13 1.93 Å,0.09
3,C5-C6-N7-C8 4°; C6-N7-C8-O9 -1°; N7-C8-C10-C11 -37°; C8-C10-C11-N12 -129°; C10-C11-N12-H24 180°; hydrogen bond N7-H···O13 1.92 Å,0.24
4,C5-C6-N7-C8 177°; C6-N7-C8-O9 -1°; N7-C8-C10-C11 123°; C8-C10-C11-N12 47°; C10-C11-N12-H24 -175°; hydrogen bond N12-H···O9 2.04 Å,2.89

### Cc1cccc(NC(=O)CCN)c1

conformer,shape,ΔE (kJ/mol)
1,C5-C6-N7-C8 -178°; C6-N7-C8-O9 0°; N7-C8-C10-C11 38°; C8-C10-C11-N12 -71°; C10-C11-N12-H25 173°; hydrogen bond N7-H···N12 1.99 Å,0.00
2,C5-C6-N7-C8 -2°; C6-N7-C8-O9 0°; N7-C8-C10-C11 -38°; C8-C10-C11-N12 71°; C10-C11-N12-H25 -174°; hydrogen bond N7-H···N12 1.99 Å,0.51
3,C5-C6-N7-C8 -179°; C6-N7-C8-O9 -1°; N7-C8-C10-C11 169°; C8-C10-C11-N12 -64°; C10-C11-N12-H25 74°,7.37
4,C5-C6-N7-C8 171°; C6-N7-C8-O9 3°; N7-C8-C10-C11 78°; C8-C10-C11-N12 -64°; C10-C11-N12-H25 87°,8.69
5,C5-C6-N7-C8 173°; C6-N7-C8-O9 2°; N7-C8-C10-C11 78°; C8-C10-C11-N12 -64°; C10-C11-N12-H25 89°,8.74

### Cc1cccc(NC(=O)CCl)c1

conformer,shape,ΔE (kJ/mol)
1,C5-C6-N7-C8 -179°; C6-N7-C8-O9 -1°; N7-C8-C10-Cl11 1°,0.00
2,C5-C6-N7-C8 175°; C6-N7-C8-O9 1°; N7-C8-C10-Cl11 -1°,0.10
3,C5-C6-N7-C8 2°; C6-N7-C8-O9 1°; N7-C8-C10-Cl11 -2°,0.42
4,C5-C6-N7-C8 0°; C6-N7-C8-O9 0°; N7-C8-C10-Cl11 0°,0.58

### Cc1cccc(NC(=O)CF)c1

conformer,shape,ΔE (kJ/mol)
1,C5-C6-N7-C8 -180°; C6-N7-C8-O9 0°; N7-C8-C10-F11 0°,0.00
2,C5-C6-N7-C8 1°; C6-N7-C8-O9 0°; N7-C8-C10-F11 -1°,0.41
3,C5-C6-N7-C8 179°; C6-N7-C8-O9 1°; N7-C8-C10-F11 -179°,23.90
4,C5-C6-N7-C8 0°; C6-N7-C8-O9 0°; N7-C8-C10-F11 180°,24.53

### Cc1cccc(NC(=O)CO)c1

conformer,shape,ΔE (kJ/mol)
1,C5-C6-N7-C8 178°; C6-N7-C8-O9 -1°; N7-C8-C10-O11 178°; C8-C10-O11-H22 2°; hydrogen bond O11-H···O9 1.98 Å,0.00
2,C5-C6-N7-C8 2°; C6-N7-C8-O9 0°; N7-C8-C10-O11 -178°; C8-C10-O11-H22 -2°; hydrogen bond O11-H···O9 1.98 Å,0.52
3,C5-C6-N7-C8 0°; C6-N7-C8-O9 0°; N7-C8-C10-O11 -1°; C8-C10-O11-H22 179°; hydrogen bond N7-H···O11 2.03 Å,1.08
4,C5-C6-N7-C8 -112°; C6-N7-C8-O9 172°; N7-C8-C10-O11 174°; C8-C10-O11-H22 5°; hydrogen bond O11-H···O9 1.97 Å,9.08
5,C5-C6-N7-C8 1°; C6-N7-C8-O9 179°; N7-C8-C10-O11 180°; C8-C10-O11-H22 0°; hydrogen bond O11-H···O9 1.95 Å,13.10